## Vibrations (calculated, isolated molecules, harmonic)

### N#C[C@@H]1CCC[C@@H]2CCC[C@@H]21, C10H15N

Vibrational wavenumbers, cm⁻¹: 94, 95, 127, 176, 211, 302, 313, 340, 393, 433, 497, 540, 597, 644, 667, 794, 800, 837, 861, 901, 908, 912, 936, 976, 1002, 1025, 1051, 1063, 1074, 1079, 1114, 1152, 1162, 1206, 1224, 1230, 1259, 1285, 1293, 1303, 1317, 1330, 1335, 1344, 1352, 1362, 1383, 1388, 1404, 1408, 1491, 1494, 1496, 1499, 1510, 1525, 2287, 3018, 3023, 3027, 3033, 3038, 3049, 3049, 3061, 3071, 3077, 3084, 3090, 3098, 3105, 3122
Zero-point energy: 614.6 kJ/mol
Entropy at 298.15 K (vibrations below 60 cm^-1 counted as 60): 402.5 J/(mol K)
Rotational constants (GHz): 1.652, 0.995, 0.714

### N#C[C@@H]1CCC[C@H]2CCC[C@@H]21, C10H15N

Vibrational wavenumbers, cm⁻¹: 61, 99, 119, 171, 209, 319, 322, 335, 391, 433, 461, 544, 610, 621, 701, 770, 779, 841, 873, 881, 904, 917, 933, 976, 994, 1028, 1052, 1073, 1086, 1100, 1128, 1142, 1173, 1197, 1220, 1242, 1261, 1280, 1287, 1307, 1319, 1327, 1329, 1352, 1359, 1366, 1379, 1391, 1405, 1415, 1489, 1493, 1495, 1502, 1504, 1523, 2285, 2990, 3002, 3014, 3034, 3036, 3038, 3048, 3057, 3068, 3075, 3086, 3092, 3096, 3101, 3119
Zero-point energy: 613.8 kJ/mol
Entropy at 298.15 K (vibrations below 60 cm^-1 counted as 60): 406.1 J/(mol K)
Rotational constants (GHz): 1.542, 1.059, 0.779

### N#C[C@@H]1CCC[C@H]2CCC[C@H]21, C10H15N

Vibrational wavenumbers, cm⁻¹: 85, 88, 136, 164, 222, 301, 306, 339, 389, 454, 512, 547, 583, 608, 670, 789, 815, 844, 866, 886, 907, 912, 926, 981, 1004, 1037, 1047, 1060, 1074, 1090, 1107, 1135, 1177, 1203, 1215, 1245, 1259, 1272, 1288, 1304, 1316, 1324, 1331, 1342, 1364, 1374, 1379, 1385, 1403, 1405, 1489, 1494, 1498, 1503, 1508, 1525, 2287, 3019, 3029, 3032, 3034, 3040, 3050, 3054, 3061, 3068, 3072, 3087, 3092, 3096, 3102, 3118
Zero-point energy: 614.5 kJ/mol
Entropy at 298.15 K (vibrations below 60 cm^-1 counted as 60): 403.6 J/(mol K)
Rotational constants (GHz): 1.470, 1.114, 0.729

### N#C[C@@H]1CCC[C@H]2CCN(C(=O)N(C=O)CB(O)O)[C@@H]21, C12H18BN3O4

Vibrational wavenumbers, cm⁻¹: 27, 42, 48, 53, 65, 84, 104, 109, 162, 179, 184, 217, 223, 254, 261, 269, 307, 343, 367, 384, 396, 426, 434, 449, 482, 494, 552, 560, 599, 621, 658, 697, 718, 759, 776, 788, 820, 824, 860, 877, 898, 906, 912, 923, 986, 991, 1022, 1027, 1038, 1040, 1078, 1102, 1122, 1131, 1148, 1150, 1153, 1158, 1198, 1228, 1239, 1257, 1283, 1292, 1295, 1302, 1315, 1326, 1342, 1355, 1358, 1368, 1378, 1383, 1396, 1404, 1412, 1414, 1437, 1446, 1468, 1488, 1495, 1500, 1506, 1514, 1528, 1689, 1768, 2287, 3009, 3034, 3041, 3043, 3048, 3050, 3054, 3058, 3058, 3087, 3090, 3105, 3114, 3118, 3126, 3139, 3628, 3853
Zero-point energy: 823.0 kJ/mol
Entropy at 298.15 K (vibrations below 60 cm^-1 counted as 60): 590.7 J/(mol K)
Rotational constants (GHz): 0.661, 0.205, 0.192

### N#C[C@@H]1CCC[C@@H]2CCS[C@@H](Cl)[C@@H]21, C10H14ClNS

Vibrational wavenumbers, cm⁻¹: 53, 98, 136, 153, 159, 216, 250, 290, 299, 323, 336, 364, 383, 410, 469, 523, 538, 580, 632, 698, 774, 808, 811, 841, 882, 902, 918, 940, 959, 988, 1009, 1028, 1063, 1103, 1106, 1122, 1139, 1154, 1187, 1212, 1237, 1238, 1250, 1289, 1300, 1320, 1329, 1341, 1344, 1363, 1383, 1390, 1397, 1408, 1411, 1478, 1485, 1496, 1500, 1512, 2288, 3007, 3017, 3024, 3029, 3036, 3052, 3055, 3056, 3077, 3080, 3089, 3102, 3112, 3114
Zero-point energy: 594.9 kJ/mol
Entropy at 298.15 K (vibrations below 60 cm^-1 counted as 60): 450.4 J/(mol K)
Rotational constants (GHz): 0.801, 0.626, 0.407

### N#C[C@@H]1CCC[C@@H]2CCS[C@H](Cl)[C@@H]21, C10H14ClNS

Vibrational wavenumbers, cm⁻¹: 72, 99, 114, 151, 182, 219, 240, 269, 312, 329, 340, 385, 388, 436, 468, 532, 544, 606, 643, 691, 721, 775, 808, 823, 877, 894, 904, 942, 952, 988, 1016, 1032, 1064, 1105, 1116, 1128, 1146, 1158, 1179, 1232, 1243, 1258, 1270, 1290, 1313, 1324, 1331, 1340, 1346, 1377, 1382, 1391, 1399, 1404, 1416, 1474, 1485, 1495, 1496, 1509, 2288, 2990, 3017, 3018, 3028, 3030, 3042, 3056, 3065, 3076, 3084, 3102, 3106, 3117, 3133
Zero-point energy: 595.6 kJ/mol
Entropy at 298.15 K (vibrations below 60 cm^-1 counted as 60): 448.2 J/(mol K)
Rotational constants (GHz): 0.835, 0.601, 0.474